**Computed bond dissociation enthalpies of COP(=O)(OC)OCNC(C)=O (isolated molecules, 298.15 K, machine-learned potential, ±2 kJ/mol)**

bond	radicals formed	bond dissociation enthalpy (kJ/mol)
C-O	COP([O])(=O)OC + [CH2]NC(C)=O	375
C-C	COP(=O)(OC)OCN[C]=O + methyl radical ([CH3])	376
C-O	methyl radical ([CH3]) + COP([O])(=O)OCNC(C)=O	383
C-H	COP(=O)(OC)O[CH]NC(C)=O + hydrogen atom ([H])	406
C-N	COP(=O)(OC)OC[NH] + acetyl radical (C[C]=O)	409
C-H	[CH2]C(=O)NCOP(=O)(OC)OC + hydrogen atom ([H])	412
C-H	[CH2]OP(=O)(OC)OCNC(C)=O + hydrogen atom ([H])	417
C-N	[CH2]OP(=O)(OC)OC + CC([NH])=O	419
N-H	COP(=O)(OC)OC[N]C(C)=O + hydrogen atom ([H])	466
O-P	methoxy radical (C[O]) + CO[P](=O)OCNC(C)=O	472
O-P	CO[P](=O)OC + CC(=O)NC[O]	478